**Geometry (calculated, isolated molecules, Å, at the energy minimum)**

C=CSc1nc(C(=O)OC)nnc1OCSC, C9H11N3O3S2:

28
C=CSc1nc(C(=O)OC)nnc1OCSC
H -2.495 -0.712 -4.541
H 2.529 1.844 0.569
H 4.375 3.152 -0.420
C -1.289 -2.137 -2.328
N -1.215 -1.261 0.172
N 0.699 0.537 1.002
C -1.178 0.375 5.333
H -1.977 -0.180 5.810
C -0.299 -0.815 -0.647
S 1.853 0.650 -1.425
H -1.230 -3.046 -1.733
O 0.544 1.340 3.612
H 4.052 2.387 -2.074
H -0.783 -0.210 -4.458
S -1.043 -2.566 -4.032
C -0.241 0.518 3.220
C -0.269 0.028 1.796
H -0.222 0.158 5.802
H -1.381 -1.116 -5.859
O -0.254 -1.219 -1.917
C -1.471 -0.986 -4.784
C 2.805 1.774 -0.474
H -2.257 -1.667 -2.167
N -1.205 -0.827 1.451
H -1.365 1.445 5.384
C 3.796 2.473 -1.027
O -1.173 -0.063 3.970
C 0.697 0.121 -0.236

Rotational constants (GHz): 0.516, 0.211, 0.153

CC(=O)[C@@H](c1ccncc1F)[C@@H](O)Cl, C9H9ClFNO2:

23
CC(=O)[C@@H](c1ccncc1F)[C@@H](O)Cl
Cl -2.822 -2.129 -0.632
H 2.235 0.517 3.345
H -2.210 -0.814 1.214
H 1.013 -1.164 -3.268
N 1.704 2.123 2.146
C -0.538 -0.771 -0.167
C 0.818 -1.450 -2.240
H 1.043 3.547 0.819
C 0.282 1.615 0.276
H 0.506 -2.495 -2.194
F 0.986 -1.383 2.130
C 0.968 -0.099 1.735
C 1.012 2.494 1.065
H -0.199 -1.759 0.141
O -0.907 0.191 -2.323
C -0.272 -0.605 -1.659
C 0.245 0.262 0.609
O -2.631 0.487 -0.240
H -0.253 1.980 -0.589
C 1.679 0.833 2.473
H 1.722 -1.355 -1.637
C -2.035 -0.679 0.151
H -2.346 0.655 -1.152

Rotational constants (GHz): 0.964, 0.414, 0.393

C[C@@H]1CC[C@@H](C)S[C@@]2(Br)COS[C@H]2C1, C10H17BrOS2:

31
C[C@@H]1CC[C@@H](C)S[C@@]2(Br)COS[C@H]2C1
C -1.209 -0.943 -1.235
H -2.086 -0.380 -0.905
H -0.785 -2.706 -0.075
C -0.361 -1.998 2.429
C -0.537 -1.643 -0.045
H -1.253 -0.548 -3.932
C -0.595 0.354 1.545
C -1.005 0.355 -3.374
H -0.876 0.618 2.569
C 0.884 0.688 1.354
H -0.670 -1.652 3.416
C -0.315 -0.030 -2.068
H 2.798 2.837 -0.471
H -1.580 -1.705 -1.924
H -1.932 0.895 -3.178
C -0.946 -1.119 1.329
H 1.214 3.387 0.166
C 1.356 1.243 -0.034
H -0.366 0.982 -3.992
H 1.506 -0.170 1.596
H -2.037 -1.188 1.394
Br 2.800 0.067 -0.696
H 0.730 -2.001 2.402
C 1.996 2.624 0.229
O 2.538 2.602 1.537
H 0.551 -1.593 -0.146
H -0.691 -3.030 2.314
S 1.306 2.033 2.499
H 0.627 -0.536 -2.290
S 0.124 1.562 -1.306
H -1.184 0.999 0.893

Rotational constants (GHz): 0.484, 0.407, 0.321

COc1ccc([C@@H]2CN2[N+](=O)[O-])cc1, C9H10N2O3:

24
COc1ccc([C@@H]2CN2[N+](=O)[O-])cc1
H -1.703 0.346 0.105
H -1.113 -2.829 2.737
N -1.492 -0.725 2.384
C 0.612 1.959 -3.819
O -2.294 -1.296 4.406
H 2.312 -0.942 0.808
H 0.618 -1.078 2.630
C 1.046 0.761 -1.827
O 1.532 1.287 -2.981
H 3.007 0.067 -1.343
H 1.182 2.299 -4.676
C -0.153 -1.023 1.872
C -1.201 -2.088 1.956
C 0.248 -0.380 0.596
H -0.181 1.287 -4.152
C 1.979 0.112 -1.017
C -0.284 0.841 -1.425
H -1.731 -2.386 1.063
C -0.673 0.268 -0.215
O -0.894 0.360 4.253
H 0.171 2.818 -3.311
C 1.580 -0.449 0.183
N -1.547 -0.556 3.799
H -1.021 1.348 -2.028

Rotational constants (GHz): 2.247, 0.282, 0.274

CC(=O)O[C@@H](N)C(=O)NCS(C)(=O)=O, C6H12N2O5S:

26
CC(=O)O[C@@H](N)C(=O)NCS(C)(=O)=O
H 2.331 -0.457 2.399
N 0.995 0.671 -0.903
O -0.558 -1.624 -3.567
H -1.187 -3.019 -1.192
H 0.908 0.573 -2.987
C 1.503 0.130 0.231
C -1.172 1.459 1.123
O -1.628 -0.266 -1.774
H -2.860 0.363 0.554
H -0.234 -1.986 -0.085
H 0.594 -2.942 -1.353
C -0.304 -2.391 -1.090
H 1.216 1.950 1.396
N 1.805 0.373 2.635
C -2.593 1.058 1.351
S -0.539 -1.077 -2.243
C 0.956 -0.080 -2.118
C 1.117 0.874 1.515
O -0.820 2.420 0.475
H 1.816 -0.741 -2.192
H -2.713 0.562 2.309
O 2.168 -0.889 0.260
O -0.313 0.593 1.684
H 2.382 1.058 3.090
H -3.229 1.933 1.277
H 0.359 1.452 -0.797

Rotational constants (GHz): 0.899, 0.480, 0.380

CC(C)(C)c1cc(-c2ccccc2)on1, C13H15NO:

30
CC(C)(C)c1cc(-c2ccccc2)on1
C 1.807 -1.745 1.783
C 0.353 -0.935 -0.047
H 1.708 -0.782 2.265
C -1.420 2.169 -0.868
H -3.044 1.520 -2.153
N -0.964 -0.114 -1.652
C 1.294 -3.231 -0.045
H 3.073 -2.542 3.314
H 3.307 -4.750 2.219
C -2.248 2.263 -2.146
C -2.321 2.403 0.347
H 0.794 -3.417 -0.984
C 0.051 0.341 0.311
H -1.631 2.098 -3.027
O -0.243 -1.227 -1.218
H -2.779 3.391 0.282
H -2.695 3.255 -2.212
H 2.164 -5.183 0.069
H 0.347 3.074 -1.748
H 0.290 3.192 0.014
C -0.313 3.226 -0.894
C -0.786 0.810 -0.742
H 0.369 0.872 1.189
C 2.065 -4.221 0.550
C 1.159 -1.984 0.569
H -0.753 4.221 -0.972
C 2.576 -2.737 2.374
H -3.115 1.658 0.389
H -1.754 2.352 1.277
C 2.708 -3.978 1.759

Rotational constants (GHz): 1.831, 0.280, 0.257